Reaction enthalpies from bond strengths (calculated, gas phase, 298.15 K, bond dissociation enthalpies in kJ/mol, from a machine-learned potential, ±3 kJ/mol)

Clc1nc(C2CC2)co1 + C (methane) -> CC1CC1 (methylcyclopropane) + Clc1ncco1
Broken: C-C in Clc1nc(C2CC2)co1 499.1, C-H in C (methane) 438.0
Formed: C-C in CC1CC1 (methylcyclopropane) 412.3, C-H in Clc1ncco1 500.0
ΔH = 937.1 - 912.3 = 24.8 kJ/mol

CCOC1(O)C(OC(=O)C2CCNCC2)CCCC1(Cl)[N+](=O)[O-] + O (water) -> O=C(O)C1CCNCC1 + CCOC1(O)C(O)CCCC1(Cl)[N+](=O)[O-]
Broken: C-O in CCOC1(O)C(OC(=O)C2CCNCC2)CCCC1(Cl)[N+](=O)[O-] 420.2, O-H in O (water) 496.4
Formed: C-O in O=C(O)C1CCNCC1 454.0, O-H in CCOC1(O)C(O)CCCC1(Cl)[N+](=O)[O-] 458.4
ΔH = 916.6 - 912.4 = 4.2 kJ/mol